Vibrations, computed (gas phase, harmonic)

C#CC/C=C/N(C)Cc1ccc(C#N)cc1, C14H14N2:

Vibrational wavenumbers, cm⁻¹: 23, 26, 45, 69, 85, 127, 142, 188, 197, 209, 254, 266, 306, 324, 341, 371, 389, 409, 442, 481, 545, 550, 572, 641, 651, 654, 687, 713, 746, 782, 832, 852, 861, 882, 915, 955, 973, 980, 996, 1004, 1040, 1060, 1096, 1126, 1150, 1194, 1216, 1226, 1233, 1240, 1243, 1304, 1327, 1332, 1345, 1376, 1384, 1409, 1443, 1460, 1483, 1492, 1501, 1518, 1546, 1615, 1661, 1720, 2177, 2280, 2966, 2976, 3028, 3056, 3067, 3089, 3135, 3173, 3181, 3190, 3195, 3209, 3210, 3463
Zero-point energy: 638 kJ/mol
Entropy at 298.15 K (vibrations below 60 cm^-1 counted as 60): 528.5 J/(mol K)
Rotational constants (GHz): 1.633, 0.178, 0.174

C#CC/C=C\N(C)Cc1ccc(C#N)cc1, C14H14N2:

Vibrational wavenumbers, cm⁻¹: 32, 37, 56, 70, 88, 127, 143, 158, 186, 230, 249, 282, 324, 337, 355, 411, 420, 426, 436, 517, 549, 566, 588, 644, 648, 650, 655, 700, 749, 776, 822, 845, 859, 880, 921, 956, 968, 974, 978, 994, 1024, 1042, 1086, 1125, 1154, 1162, 1199, 1208, 1216, 1233, 1263, 1292, 1319, 1325, 1341, 1365, 1381, 1434, 1445, 1464, 1483, 1493, 1501, 1519, 1545, 1611, 1658, 1705, 2169, 2279, 2983, 3046, 3057, 3085, 3090, 3119, 3127, 3131, 3178, 3190, 3195, 3208, 3209, 3461
Zero-point energy: 638 kJ/mol
Entropy at 298.15 K (vibrations below 60 cm^-1 counted as 60): 525.1 J/(mol K)
Rotational constants (GHz): 0.900, 0.302, 0.254

C#CC/C=C/N(C)Cc1ccc(F)cc1, C13H14FN:

Vibrational wavenumbers, cm⁻¹: 17, 33, 49, 81, 101, 148, 190, 198, 224, 267, 295, 325, 341, 351, 408, 418, 423, 456, 493, 518, 585, 639, 643, 648, 660, 722, 770, 785, 831, 844, 864, 878, 906, 954, 957, 975, 977, 989, 1034, 1059, 1093, 1114, 1151, 1178, 1206, 1223, 1236, 1238, 1265, 1320, 1328, 1332, 1343, 1373, 1386, 1406, 1450, 1458, 1483, 1487, 1494, 1520, 1551, 1644, 1658, 1716, 2175, 2984, 3026, 3044, 3054, 3082, 3096, 3126, 3165, 3175, 3185, 3189, 3215, 3215, 3463
Zero-point energy: 621 kJ/mol
Entropy at 298.15 K (vibrations below 60 cm^-1 counted as 60): 504.5 J/(mol K)
Rotational constants (GHz): 0.948, 0.313, 0.267